Conformers, calculated (gas phase, atoms numbered as in the SMILES, hydrogens last, machine-learned potential, ±0.1 kcal/mol):

O=C[C@H](/C=C\C(=O)O)C(F)(F)F:

conformer	shape	relative energy (kcal/mol)
1	O1-C2-C3-C4 -10°; C2-C3-C4-C5 128°; C4-C5-C6-O7 -1°; C5-C6-O8-H17 180°; C2-C3-C9-F10 -178°	0.00
2	O1-C2-C3-C4 -10°; C2-C3-C4-C5 109°; C4-C5-C6-O7 -3°; C5-C6-O8-H17 180°; C2-C3-C9-F10 62°	0.10
3	O1-C2-C3-C4 -10°; C2-C3-C4-C5 136°; C4-C5-C6-O7 178°; C5-C6-O8-H17 180°; C2-C3-C9-F10 -177°	2.01
4	O1-C2-C3-C4 -57°; C2-C3-C4-C5 -41°; C4-C5-C6-O7 -2°; C5-C6-O8-H17 -180°; C2-C3-C9-F10 67°	2.81
5	O1-C2-C3-C4 -58°; C2-C3-C4-C5 92°; C4-C5-C6-O7 131°; C5-C6-O8-H17 -8°; C2-C3-C9-F10 -178°; hydrogen bond O8-H···O1 1.85 Å	3.94

CN(C)c1nccc(C(=O)O)n1:

conformer	shape	relative energy (kcal/mol)
1	C1-N2-C4-N5 11°; C7-C8-C9-O10 1°; C8-C9-O11-H21 0°; hydrogen bond O11-H···N12 1.96 Å	0.00
2	C1-N2-C4-N5 -168°; C7-C8-C9-O10 0°; C8-C9-O11-H21 180°	3.23
3	C1-N2-C4-N5 11°; C7-C8-C9-O10 179°; C8-C9-O11-H21 180°	4.10

O=C[C@H]1C[C@H](OC(=O)n2ncnn2)C[C@H]2C[C@H]21:

conformer	shape	relative energy (kcal/mol)
1	O1-C2-C3-C4 -3°; C4-C5-O6-C7 159°; C5-O6-C7-O8 -1°; O6-C7-N9-N10 178°	0.00
2	O1-C2-C3-C4 -3°; C4-C5-O6-C7 159°; C5-O6-C7-O8 -1°; O6-C7-N9-N10 1°	0.38
3	O1-C2-C3-C4 -2°; C4-C5-O6-C7 158°; C5-O6-C7-O8 0°; O6-C7-N9-N10 0°	1.13
4	O1-C2-C3-C4 -130°; C4-C5-O6-C7 159°; C5-O6-C7-O8 -1°; O6-C7-N9-N10 180°	1.61

O=C[C@H]1C[C@H](OC(=O)n2ncnn2)C[C@@H]2C[C@H]21:

conformer	shape	relative energy (kcal/mol)
1	O1-C2-C3-C4 -17°; C4-C5-O6-C7 159°; C5-O6-C7-O8 -1°; O6-C7-N9-N10 178°	0.00
2	O1-C2-C3-C4 -9°; C4-C5-O6-C7 154°; C5-O6-C7-O8 -1°; O6-C7-N9-N10 -178°; C2 on C3 axial; O6 on C5 equatorial; C16 on C15 equatorial; C16 on C17 equatorial	0.34
3	O1-C2-C3-C4 -16°; C4-C5-O6-C7 159°; C5-O6-C7-O8 0°; O6-C7-N9-N10 0°	0.37
4	O1-C2-C3-C4 -7°; C4-C5-O6-C7 153°; C5-O6-C7-O8 0°; O6-C7-N9-N10 3°; C2 on C3 axial; O6 on C5 equatorial; C16 on C15 equatorial; C16 on C17 equatorial	0.64

O=C[C@H]1C[C@H](OC(=O)n2ncnn2)C[C@@H]2C[C@@H]21:

conformer	shape	relative energy (kcal/mol)
1	O1-C2-C3-C4 1°; C4-C5-O6-C7 160°; C5-O6-C7-O8 -6°; O6-C7-N9-N10 174°	0.00
2	O1-C2-C3-C4 -123°; C4-C5-O6-C7 160°; C5-O6-C7-O8 -4°; O6-C7-N9-N10 177°	0.30
3	O1-C2-C3-C4 -122°; C4-C5-O6-C7 78°; C5-O6-C7-O8 2°; O6-C7-N9-N10 -176°	0.32
4	O1-C2-C3-C4 4°; C4-C5-O6-C7 160°; C5-O6-C7-O8 0°; O6-C7-N9-N10 -180°	0.49
5	O1-C2-C3-C4 -122°; C4-C5-O6-C7 158°; C5-O6-C7-O8 -2°; O6-C7-N9-N10 -3°	0.63

C=C[C@H](C[C@@H](C=C)[C@H]1CO1)c1ccncc1:

conformer	shape	relative energy (kcal/mol)
1	C1-C2-C3-C4 -117°; C2-C3-C4-C5 67°; C3-C4-C5-C6 65°; C4-C5-C6-C7 -116°; C4-C5-C8-C9 -146°	0.00
2	C1-C2-C3-C4 -120°; C2-C3-C4-C5 63°; C3-C4-C5-C6 70°; C4-C5-C6-C7 -121°; C4-C5-C8-C9 -27°	0.13
3	C1-C2-C3-C4 -114°; C2-C3-C4-C5 -177°; C3-C4-C5-C6 180°; C4-C5-C6-C7 -113°; C4-C5-C8-C9 -139°	0.35
4	C1-C2-C3-C4 -117°; C2-C3-C4-C5 65°; C3-C4-C5-C6 64°; C4-C5-C6-C7 -123°; C4-C5-C8-C9 91°	0.37
5	C1-C2-C3-C4 3°; C2-C3-C4-C5 178°; C3-C4-C5-C6 176°; C4-C5-C6-C7 2°; C4-C5-C8-C9 103°	0.69